# Geometry, calculated (gas phase, Å, at the energy minimum)

## O=C[C@@]1(C[C@@H]2CC[C@@H]2Cl)CCNc2[nH]cnc2C1, C13H18ClN3O

36
O=C[C@@]1(C[C@@H]2CC[C@@H]2Cl)CCNc2[nH]cnc2C1 C13H18ClN3O
O -2.168 0.396 -1.023
C -1.079 0.916 -0.954
C 0.107 0.349 -0.204
C 0.134 1.085 1.156
C -1.010 0.810 2.111
C -1.165 1.742 3.334
C -1.662 0.526 4.144
C -1.012 -0.391 3.096
Cl 0.626 -0.897 3.605
C -0.026 -1.162 0.016
C -0.177 -2.059 -1.210
N 1.035 -2.154 -2.032
C 1.309 -1.015 -2.783
N 1.484 -0.981 -4.146
C 1.731 0.322 -4.483
N 1.709 1.104 -3.436
C 1.453 0.276 -2.358
C 1.388 0.755 -0.950
H -0.900 1.907 -1.414
H 0.146 2.162 0.957
H 1.082 0.856 1.648
H -1.959 0.763 1.571
H -0.191 2.080 3.687
H -1.830 2.595 3.232
H -1.323 0.412 5.169
H -2.746 0.431 4.102
H -1.528 -1.299 2.804
H -0.920 -1.331 0.616
H 0.830 -1.501 0.604
H -0.386 -3.067 -0.850
H -1.034 -1.729 -1.803
H 1.037 -2.994 -2.590
H 1.417 -1.757 -4.778
H 1.921 0.625 -5.498
H 1.469 1.844 -0.964
H 2.240 0.379 -0.376

Rotational constants (GHz): 0.853, 0.208, 0.197

## O=C[C@@]1(C[C@@H]2CC[C@H]2Cl)CCNc2[nH]cnc2C1, C13H18ClN3O

36
O=C[C@@]1(C[C@@H]2CC[C@H]2Cl)CCNc2[nH]cnc2C1 C13H18ClN3O
O -0.435 -1.869 -1.106
C 0.106 -0.791 -1.165
C 0.219 0.196 -0.023
C -0.774 1.344 -0.324
C -2.249 1.008 -0.305
C -2.908 0.162 -1.426
C -4.152 1.075 -1.315
C -3.224 2.124 -0.701
Cl -3.847 3.179 0.588
C -0.116 -0.448 1.327
C 0.713 -1.644 1.791
N 2.095 -1.307 2.155
C 2.922 -1.049 1.065
N 4.107 -1.690 0.792
C 4.595 -1.147 -0.365
N 3.797 -0.227 -0.840
C 2.744 -0.149 0.053
C 1.624 0.822 -0.078
H 0.545 -0.436 -2.118
H -0.524 1.762 -1.306
H -0.584 2.137 0.406
H -2.563 0.621 0.665
H -3.035 -0.901 -1.244
H -2.394 0.301 -2.377
H -4.848 0.699 -0.568
H -4.690 1.347 -2.219
H -2.793 2.777 -1.458
H -0.074 0.329 2.095
H -1.145 -0.806 1.281
H 0.682 -2.427 1.030
H 0.241 -2.033 2.693
H 2.486 -1.990 2.784
H 4.523 -2.433 1.323
H 5.529 -1.460 -0.796
H 1.679 1.577 0.713
H 1.748 1.347 -1.027

Rotational constants (GHz): 0.901, 0.178, 0.175

## O=C[C@@]1(C[C@H]2CC[C@H]2Cl)CCNc2[nH]cnc2C1, C13H18ClN3O

36
O=C[C@@]1(C[C@H]2CC[C@H]2Cl)CCNc2[nH]cnc2C1 C13H18ClN3O
O 1.322 0.248 -2.706
C 1.472 0.236 -1.508
C 0.357 0.183 -0.474
C 0.332 1.608 0.119
C -0.530 1.812 1.348
C -0.391 3.143 2.123
C -1.894 3.048 2.460
C -2.058 2.079 1.278
Cl -2.556 2.954 -0.199
C -0.982 -0.156 -1.138
C -1.232 -1.633 -1.446
N -0.145 -2.357 -2.105
C 0.906 -2.657 -1.232
N 1.719 -3.749 -1.421
C 2.578 -3.799 -0.367
N 2.363 -2.824 0.483
C 1.317 -2.095 -0.050
C 0.799 -0.844 0.584
H 2.486 0.316 -1.070
H 1.356 1.878 0.399
H 0.022 2.315 -0.655
H -0.398 0.988 2.053
H 0.318 3.170 2.946
H -0.192 3.969 1.441
H -2.491 3.954 2.433
H -2.064 2.524 3.400
H -2.738 1.239 1.376
H -1.798 0.181 -0.497
H -1.052 0.427 -2.058
H -2.119 -1.709 -2.076
H -1.450 -2.178 -0.526
H 0.183 -1.839 -2.913
H 1.642 -4.401 -2.180
H 3.341 -4.551 -0.279
H -0.028 -1.056 1.266
H 1.605 -0.423 1.191

Rotational constants (GHz): 0.827, 0.217, 0.200

## CN(C)[C@@H]1NCCc2c(/C=N\O)c[nH]c21, C10H16N4O

31
CN(C)[C@@H]1NCCc2c(/C=N\O)c[nH]c21 C10H16N4O
C -2.368 -1.549 2.419
N -1.813 -0.553 1.516
C -1.524 0.683 2.227
C -0.686 -1.066 0.763
N 0.511 -1.344 1.572
C 1.655 -1.687 0.723
C 2.131 -0.540 -0.181
C 0.937 0.104 -0.812
C 0.819 1.011 -1.918
C 1.953 1.513 -2.662
N 2.006 2.312 -3.665
O 0.723 2.734 -4.053
C -0.536 1.262 -2.082
N -1.212 0.549 -1.136
C -0.327 -0.146 -0.357
H -3.280 -1.153 2.865
H -1.675 -1.824 3.222
H -2.620 -2.447 1.858
H -2.459 1.117 2.578
H -0.879 0.534 3.104
H -1.043 1.395 1.556
H -1.007 -2.031 0.356
H 0.745 -0.499 2.084
H 2.469 -2.031 1.361
H 1.352 -2.532 0.101
H 2.697 0.186 0.411
H 2.818 -0.932 -0.935
H 2.935 1.180 -2.350
H 0.922 3.304 -4.799
H -1.042 1.890 -2.788
H -2.203 0.562 -0.979

Rotational constants (GHz): 1.274, 0.352, 0.296